## Electron affinities of radicals, calculated (isolated molecules, 298.15 K, machine-learned potential, ±1.8 kJ/mol)

radical,anion,electron affinity (kJ/mol)
[CH2]C(=O)NCCCCN,[CH2-]C(=O)NCCCCN,160
CC#CCC[CH]C=O,CC#CCC[CH-]C=O,182
C=CCCCCCC[O],C=CCCCCCC[O-],183
C=CCCC[O],C=CCCC[O-],186
CC#CCCC[O],CC#CCCC[O-],189
CC(=O)[CH]CCF,CC(=O)[CH-]CCF,192
[CH2]C(=O)CCCF,[CH2-]C(=O)CCCF,195
C=CCCC[S],C=CCCC[S-],202
C=CCCCC[S],C=CCCCC[S-],204
CC(=O)[N]CCCCN,CC(=O)[N-]CCCCN,274